Calculated bonds broken and formed (isolated molecules, 298.15 K, bond dissociation enthalpies in kcal/mol, from a machine-learned potential, ±0.5 kcal/mol):

C#CCC(O)(C#N)CN + water (O) → hydroxymethylacetylene (C#CCO) + N#CC(O)CN
Broken: C-C in C#CCC(O)(C#N)CN 67.1, O-H in water (O) 118.6
Formed: C-O in hydroxymethylacetylene (C#CCO) 80.6, C-H in N#CC(O)CN 86.3
ΔH = 185.7 - 166.9 = 18.8 kcal/mol